Geometry, computed (gas phase, Å, at the energy minimum):

26
C8H5Cl2FN8O2
C 1.754 -1.040 0.714
N 2.934 1.264 1.388
N -3.688 -2.442 -2.000
H 0.215 2.754 0.693
Cl -1.264 -3.128 -2.619
H -0.017 -1.562 -1.114
C -4.188 -0.823 -0.504
C 1.722 1.304 0.910
H 4.118 2.826 2.302
O 1.794 -1.732 -1.401
C -2.429 -2.184 -1.775
F 1.826 4.582 1.848
O -0.792 1.302 -0.221
N -4.627 -1.733 -1.356
H 2.043 -1.142 1.748
C -2.011 -1.176 -0.870
N -2.930 -0.503 -0.209
C -0.181 0.260 -0.172
N 2.116 -1.982 -0.061
N 1.140 2.524 1.021
H 2.182 -2.487 -1.852
C 3.184 2.547 1.853
Cl -5.402 0.047 0.335
C 2.088 3.309 1.619
N 1.095 0.166 0.367
N -0.679 -0.952 -0.645
SMILES: O=C(Nc1nc(Cl)nnc1Cl)N(/C=N\O)c1ncc(F)[nH]1

26
C8H4F6N2O6
C 2.862 -0.180 -2.704
F -5.303 -0.066 3.682
N 2.573 0.181 -1.407
C 5.063 -0.889 -2.490
F -4.399 -1.173 2.087
F -4.031 -1.746 4.130
C -0.854 0.487 -0.226
H 1.503 -0.701 -4.410
O -0.495 1.010 2.101
H 1.018 0.592 0.570
O -1.632 0.328 -1.127
O -3.098 0.060 3.415
O 4.131 -0.197 -3.202
H -4.099 1.594 2.456
C -3.096 1.210 2.605
C 1.280 0.138 -1.391
F 4.618 -2.089 -2.132
H -2.444 1.920 3.098
C -1.280 0.831 1.209
N 0.512 0.404 -0.284
C -4.198 -0.723 3.321
F 5.440 -0.249 -1.396
O -2.607 0.913 1.307
C 1.737 -0.418 -3.403
O 0.686 -0.200 -2.537
F 6.113 -1.036 -3.273
SMILES: O=C(Nc1nc(OC(F)(F)F)co1)C(=O)OCOC(F)(F)F